## Deprotonation enthalpies of C=CN[N+](=O)[O-] (calculated, gas phase, 298.15 K, ±0.018 eV)

ion formed	atom	deprotonation enthalpy (eV)
C=C[N-][N+](=O)[O-]	N	14.442